# Conformers, calculated (gas phase, atoms numbered as in the SMILES, hydrogens last, from a machine-learned potential, ±0.1 kcal/mol)

## CC#C[C@H](C[Si](C)(C)C)OC(C)=O

{"conformer": "1", "shape": "C3-C4-C5-Si6 63°; C4-C5-Si6-C7 -84°; C3-C4-O10-C11 -154°; C4-O10-C11-C12 -178°", "delta_e_kcal_per_mol": 0.00}
{"conformer": "2", "shape": "C3-C4-C5-Si6 61°; C4-C5-Si6-C7 38°; C3-C4-O10-C11 -80°; C4-O10-C11-C12 178°", "delta_e_kcal_per_mol": 0.39}
{"conformer": "3", "shape": "C3-C4-C5-Si6 -69°; C4-C5-Si6-C7 -67°; C3-C4-O10-C11 -156°; C4-O10-C11-C12 -180°", "delta_e_kcal_per_mol": 0.62}
{"conformer": "4", "shape": "C3-C4-C5-Si6 -177°; C4-C5-Si6-C7 -157°; C3-C4-O10-C11 -83°; C4-O10-C11-C12 177°", "delta_e_kcal_per_mol": 0.68}
{"conformer": "5", "shape": "C3-C4-C5-Si6 -60°; C4-C5-Si6-C7 -53°; C3-C4-O10-C11 -79°; C4-O10-C11-C12 178°", "delta_e_kcal_per_mol": 1.42}

## CC#C[C@H](Cc1ccc(OC)cc1)OC(C)=O

{"conformer": "1", "shape": "C3-C4-C5-C6 67°; C4-C5-C6-C7 -95°; C8-C9-O10-C11 180°; C3-C4-O14-C15 -154°; C4-O14-C15-C16 179°", "delta_e_kcal_per_mol": 0.00}
{"conformer": "2", "shape": "C3-C4-C5-C6 67°; C4-C5-C6-C7 81°; C8-C9-O10-C11 -180°; C3-C4-O14-C15 -155°; C4-O14-C15-C16 -179°", "delta_e_kcal_per_mol": 0.07}
{"conformer": "3", "shape": "C3-C4-C5-C6 -178°; C4-C5-C6-C7 -80°; C8-C9-O10-C11 2°; C3-C4-O14-C15 -129°; C4-O14-C15-C16 -173°", "delta_e_kcal_per_mol": 0.17}
{"conformer": "4", "shape": "C3-C4-C5-C6 -64°; C4-C5-C6-C7 -91°; C8-C9-O10-C11 -179°; C3-C4-O14-C15 -157°; C4-O14-C15-C16 -178°", "delta_e_kcal_per_mol": 0.61}

## CC#C[C@H](Cc1ccco1)OC(C)=O

{"conformer": "1", "shape": "C3-C4-C5-C6 180°; C4-C5-C6-C7 102°; C3-C4-O11-C12 -138°; C4-O11-C12-C13 -174°", "delta_e_kcal_per_mol": 0.00}
{"conformer": "2", "shape": "C3-C4-C5-C6 173°; C4-C5-C6-C7 -17°; C3-C4-O11-C12 -111°; C4-O11-C12-C13 -179°", "delta_e_kcal_per_mol": 0.48}
{"conformer": "3", "shape": "C3-C4-C5-C6 61°; C4-C5-C6-C7 -112°; C3-C4-O11-C12 -154°; C4-O11-C12-C13 -180°", "delta_e_kcal_per_mol": 0.54}
{"conformer": "4", "shape": "C3-C4-C5-C6 -57°; C4-C5-C6-C7 -84°; C3-C4-O11-C12 -156°; C4-O11-C12-C13 179°", "delta_e_kcal_per_mol": 1.19}
{"conformer": "5", "shape": "C3-C4-C5-C6 -56°; C4-C5-C6-C7 -47°; C3-C4-O11-C12 -154°; C4-O11-C12-C13 178°", "delta_e_kcal_per_mol": 1.66}

## CC#C[C@H](Cc1ccncc1)OC(C)=O

{"conformer": "1", "shape": "C3-C4-C5-C6 66°; C4-C5-C6-C7 -99°; C3-C4-O12-C13 -156°; C4-O12-C13-C14 178°", "delta_e_kcal_per_mol": 0.00}
{"conformer": "2", "shape": "C3-C4-C5-C6 -66°; C4-C5-C6-C7 -94°; C3-C4-O12-C13 -158°; C4-O12-C13-C14 180°", "delta_e_kcal_per_mol": 0.38}
{"conformer": "3", "shape": "C3-C4-C5-C6 176°; C4-C5-C6-C7 -82°; C3-C4-O12-C13 -88°; C4-O12-C13-C14 180°", "delta_e_kcal_per_mol": 0.38}
{"conformer": "4", "shape": "C3-C4-C5-C6 -66°; C4-C5-C6-C7 -94°; C3-C4-O12-C13 -158°; C4-O12-C13-C14 180°", "delta_e_kcal_per_mol": 0.40}
{"conformer": "5", "shape": "C3-C4-C5-C6 -58°; C4-C5-C6-C7 -86°; C3-C4-O12-C13 -79°; C4-O12-C13-C14 176°", "delta_e_kcal_per_mol": 0.77}

## CC#CC[C@H](C)OC(C)=O

{"conformer": "1", "shape": "C3-C4-C5-C6 -65°; C4-C5-O7-C8 -81°; C5-O7-C8-C9 -180°", "delta_e_kcal_per_mol": 0.00}
{"conformer": "2", "shape": "C3-C4-C5-C6 -65°; C4-C5-O7-C8 -157°; C5-O7-C8-C9 -180°", "delta_e_kcal_per_mol": 0.10}
{"conformer": "3", "shape": "C3-C4-C5-C6 58°; C4-C5-O7-C8 -77°; C5-O7-C8-C9 179°", "delta_e_kcal_per_mol": 0.24}
{"conformer": "4", "shape": "C3-C4-C5-C6 -176°; C4-C5-O7-C8 -154°; C5-O7-C8-C9 179°", "delta_e_kcal_per_mol": 0.50}
{"conformer": "5", "shape": "C3-C4-C5-C6 56°; C4-C5-O7-C8 -155°; C5-O7-C8-C9 -179°", "delta_e_kcal_per_mol": 0.77}

## CC#CC[C@H](CC(C)=O)OC(C)=O

{"conformer": "1", "shape": "C3-C4-C5-C6 -62°; C4-C5-C6-C7 174°; C5-C6-C7-C8 166°; C4-C5-O10-C11 -85°; C5-O10-C11-C12 -174°", "delta_e_kcal_per_mol": 0.00}
{"conformer": "2", "shape": "C3-C4-C5-C6 54°; C4-C5-C6-C7 67°; C5-C6-C7-C8 -171°; C4-C5-O10-C11 -78°; C5-O10-C11-C12 179°", "delta_e_kcal_per_mol": 0.10}
{"conformer": "3", "shape": "C3-C4-C5-C6 56°; C4-C5-C6-C7 172°; C5-C6-C7-C8 162°; C4-C5-O10-C11 -81°; C5-O10-C11-C12 -178°", "delta_e_kcal_per_mol": 0.32}
{"conformer": "4", "shape": "C3-C4-C5-C6 -177°; C4-C5-C6-C7 74°; C5-C6-C7-C8 174°; C4-C5-O10-C11 -157°; C5-O10-C11-C12 177°", "delta_e_kcal_per_mol": 0.87}
{"conformer": "5", "shape": "C3-C4-C5-C6 -57°; C4-C5-C6-C7 86°; C5-C6-C7-C8 -140°; C4-C5-O10-C11 -80°; C5-O10-C11-C12 -179°", "delta_e_kcal_per_mol": 1.15}